# Enthalpies of isomers (computed, isolated molecules, 298.15 K)

## C8H8N2S (±2 kJ/mol)

{"isomer": "N#CCNc1cccc(S)c1", "enthalpy_above_the_lowest_of_these_kj_per_mol": 29}
{"isomer": "Nc1ccc(CN=C=S)cc1", "enthalpy_above_the_lowest_of_these_kj_per_mol": 0}
{"isomer": "C/N=C(\\C#N)Cc1cccs1", "enthalpy_above_the_lowest_of_these_kj_per_mol": 84}
{"isomer": "CSc1cccnc1CC#N", "enthalpy_above_the_lowest_of_these_kj_per_mol": 17}
{"isomer": "N#C[C@@H](S)Cc1ccncc1", "enthalpy_above_the_lowest_of_these_kj_per_mol": 28}
{"isomer": "S/N=C/C=C/c1ccncc1", "enthalpy_above_the_lowest_of_these_kj_per_mol": 105}
{"isomer": "N#Cc1cccc(NCS)c1", "enthalpy_above_the_lowest_of_these_kj_per_mol": 10}
{"isomer": "N#CC/C=N/Cc1cccs1", "enthalpy_above_the_lowest_of_these_kj_per_mol": 89}

## C9H7BrF3N (±1 kJ/mol)

{"isomer": "FC(F)(F)c1ccc([C@@H]2N[C@H]2Br)cc1", "enthalpy_above_the_lowest_of_these_kj_per_mol": 0}
{"isomer": "FC(F)(F)c1ccc([C@@H]2N[C@@H]2Br)cc1", "enthalpy_above_the_lowest_of_these_kj_per_mol": 5}

## C9H12BClN2O5S (±1.2 kJ/mol)

{"isomer": "CS(=O)(=O)CNc1c(Cl)ccc(/C=N/O)c1B(O)O", "enthalpy_above_the_lowest_of_these_kj_per_mol": 0}
{"isomer": "CS(=O)(=O)CNc1c(Cl)ccc(/C=N\\O)c1B(O)O", "enthalpy_above_the_lowest_of_these_kj_per_mol": 10}

## C18H23N3O3 (±1.4 kJ/mol)

{"isomer": "COC(=O)/C(=N/c1ccc(C(N)=O)cc1)[C@@]12CCC[C@@H]1CCCN2", "enthalpy_above_the_lowest_of_these_kj_per_mol": 20}
{"isomer": "COC(=O)/C(=N\\c1ccc(C(N)=O)cc1)[C@@]12CCC[C@H]1CCCN2", "enthalpy_above_the_lowest_of_these_kj_per_mol": 17}
{"isomer": "COC(=O)/C(=N/c1ccc(C(N)=O)cc1)[C@@]12CCC[C@H]1CCCN2", "enthalpy_above_the_lowest_of_these_kj_per_mol": 43}
{"isomer": "COC(=O)/C(=N\\c1ccc(C(N)=O)cc1)[C@@]12CCC[C@@H]1CCCN2", "enthalpy_above_the_lowest_of_these_kj_per_mol": 0}

## C10H18BrN3O4S2Si (±1.3 kJ/mol)

{"isomer": "C[Si@@](CNN)(c1ccccc1)[C@@](Br)(S(C)(=O)=O)S(N)(=O)=O", "enthalpy_above_the_lowest_of_these_kj_per_mol": 0}
{"isomer": "C[Si@@](CNN)(c1ccccc1)[C@](Br)(S(C)(=O)=O)S(N)(=O)=O", "enthalpy_above_the_lowest_of_these_kj_per_mol": 7}

## C17H22FN3O2S (±1.4 kJ/mol)

{"isomer": "O=C[C@@H]1[C@@H]([C@@H](O)F)C[C@H]2CC[C@@H](C[C@@H]3Cc4cnnnc4C3)S[C@@H]21", "enthalpy_above_the_lowest_of_these_kj_per_mol": 7}
{"isomer": "O=C[C@@H]1[C@@H]([C@H](O)F)C[C@H]2CC[C@H](C[C@@H]3Cc4cnnnc4C3)S[C@@H]21", "enthalpy_above_the_lowest_of_these_kj_per_mol": 0}
{"isomer": "O=C[C@@H]1[C@@H]([C@@H](O)F)C[C@H]2CC[C@H](C[C@H]3Cc4cnnnc4C3)S[C@@H]21", "enthalpy_above_the_lowest_of_these_kj_per_mol": 5}
{"isomer": "O=C[C@@H]1[C@@H]([C@H](O)F)C[C@@H]2CC[C@H](C[C@@H]3Cc4cnnnc4C3)S[C@H]21", "enthalpy_above_the_lowest_of_these_kj_per_mol": 5}